Distorted molecules, computed positions (Å) and forces (kJ/mol/Å, ±0.9). Atoms in the order of the SMILES, hydrogens last

## C=C(C)/C=C/C=C/C=C\C(C)C

Energy above the relaxed shape: 696.0 kJ/mol

atom x y z Fx Fy Fz
C1 -3.263 -2.701 3.815 -514.1 632.5 -672.0
C2 -2.278 -2.310 2.985 -506.7 91.7 23.6
C3 -1.182 -2.836 3.414 1510.7 -585.7 278.8
C4 -2.252 -1.400 1.891 -224.3 144.0 41.1
C5 -1.175 -0.885 1.312 392.3 -48.5 -165.5
C6 -1.277 0.107 0.168 -143.8 -166.5 405.9
C7 -0.196 0.461 -0.501 -550.3 183.7 -39.8
C8 -0.376 1.383 -1.505 408.4 -8.4 -100.3
C9 0.520 1.878 -2.321 410.8 183.6 -244.6
C10 2.023 1.603 -2.274 127.4 -199.8 257.5
C11 2.939 2.750 -1.824 -231.7 136.8 -331.7
C12 2.552 0.981 -3.587 -82.2 -164.6 19.0
H13 -3.550 -3.318 4.520 15.3 -310.4 335.7
H14 -4.293 -2.152 3.361 198.6 -131.6 148.9
H15 -0.226 -2.327 3.717 -102.9 206.5 -32.0
H16 -0.982 -3.426 4.353 -191.6 -30.5 -90.6
H17 -0.280 -3.367 2.677 -295.8 38.4 63.3
H18 -3.217 -0.881 1.695 53.8 -58.7 -19.0
H19 0.014 -1.328 1.535 -358.4 123.3 -53.0
H20 -2.288 0.579 0.192 98.8 -20.0 -85.0
H21 0.638 0.024 -0.338 535.7 -268.0 101.0
H22 -1.162 1.847 -1.794 -629.2 188.9 -50.3
H23 0.307 2.643 -3.178 -17.5 -135.7 170.2
H24 2.281 0.782 -1.368 -98.4 157.1 -235.2
H25 3.938 2.601 -1.923 283.2 -133.2 -13.2
H26 2.812 3.307 -0.984 -98.8 39.2 324.2
H27 2.838 3.628 -2.483 -32.6 -27.6 -75.1
H28 2.422 1.597 -4.475 20.9 53.4 19.6
H29 3.649 0.698 -3.466 -150.4 6.5 -33.8
H30 1.831 0.093 -3.832 172.5 103.6 51.7

## CC(=O)c1cccc(P(C)C)c1

Energy above the relaxed shape: 1044.5 kJ/mol

atom x y z Fx Fy Fz
C1 -3.719 0.827 -0.612 235.0 -287.9 -718.7
C2 -2.974 -0.648 -0.676 -1169.1 -35.8 -395.9
O3 -3.898 -1.492 -1.129 375.3 211.7 203.6
C4 -1.661 -0.925 -0.657 186.3 950.2 227.5
C5 -1.218 -2.098 -0.439 707.2 -509.2 181.0
C6 0.244 -2.538 -0.016 -285.2 908.2 -25.4
C7 1.079 -1.053 0.347 -258.0 -565.2 -315.8
C8 0.299 0.242 0.110 421.6 -101.1 53.0
P9 1.625 1.684 0.337 -100.8 -77.9 128.4
C10 3.159 1.225 -0.721 -709.4 169.7 -403.9
C11 2.316 1.096 2.033 -331.3 -260.0 -324.4
C12 -1.033 0.513 -0.273 545.4 -1127.6 -64.1
H13 -4.709 0.721 -1.110 54.4 10.7 146.2
H14 -3.418 1.460 0.068 30.6 275.4 428.0
H15 -3.117 1.496 -1.529 -129.9 -194.7 174.4
H16 -1.966 -2.790 -0.533 -141.5 -213.9 -39.9
H17 0.604 -3.490 -0.219 77.3 -147.5 20.9
H18 2.200 -1.504 0.278 -233.1 241.4 63.2
H19 3.690 2.008 -0.428 322.1 255.0 87.3
H20 2.684 1.396 -1.860 164.2 -46.8 280.1
H21 3.284 0.266 -0.529 172.1 -391.8 68.0
H22 2.729 0.122 1.952 51.2 -93.7 -40.7
H23 3.016 1.690 2.323 440.7 384.5 152.7
H24 1.663 1.005 2.842 -169.3 21.4 84.2
H25 -1.093 1.440 -0.053 -255.8 625.2 30.3